Computed torsional energies of COc1ccc(C2CCC2)cc1 (isolated molecules, the rest relaxed at each angle, atoms numbered as in the SMILES, hydrogens last, from a machine-learned potential, ±0.004 eV)

C1-O2-C3-C4 angle (degrees): torsional energy (eV)
0: 0.000
30: 0.043
60: 0.110
90: 0.123
120: 0.113
150: 0.048
180: 0.000
210: 0.048
240: 0.113
270: 0.123
300: 0.110
330: 0.043